## Calculated heats of reaction (gas phase, 298.15 K, machine-learned potential, ±0.03 eV)

reaction: type; reaction enthalpy (eV)
CCCc1cccc(C(C)C)c1 + O[N+](=O)[O-] (nitric acid) = CCCc1cc(C(C)C)ccc1[N+](=O)[O-] + O (water): nitration of the aromatic ring with nitric acid; -1.270
CCCc1cccc(C(C)C)c1 + ClCl (chlorine) = CCCc1cccc(C(C)(C)Cl)c1 + Cl (hydrogen chloride): chlorination of a saturated carbon; -1.359
CCCc1cccc(C(C)C)c1 + O[N+](=O)[O-] (nitric acid) = CCCc1cccc(C(C)C)c1[N+](=O)[O-] + O (water): nitration of the aromatic ring with nitric acid; -1.212
CCCc1cccc(C(C)C)c1 + ClCl (chlorine) = CCCc1cc(C(C)C)ccc1Cl + Cl (hydrogen chloride): chlorination of the aromatic ring; -1.310
CCCc1cccc(C(N)=O)c1 + ClCl (chlorine) = CCCc1cc(Cl)cc(C(N)=O)c1 + Cl (hydrogen chloride): chlorination of the aromatic ring; -1.270
CCCc1cccc(C(N)=O)c1 + C (methane) = CCC (propane) + Cc1cccc(C(N)=O)c1: exchange of groups with methane; 0.131
CCCc1cccc(C(N)=O)c1 + O[N+](=O)[O-] (nitric acid) = CCCc1cc(C(N)=O)cc([N+](=O)[O-])c1 + O (water): nitration of the aromatic ring with nitric acid; -1.321
CCCc1cccc(C(N)=O)c1 + C (methane) = CCCc1cccc(C)c1 + NC=O (formamide): exchange of groups with methane; 0.368